**Calculated reaction energies (gas phase, 298.15 K, from a machine-learned potential, ±3 kJ/mol)**

reaction	type	heat of reaction (kJ/mol)	Gibbs energy of reaction (kJ/mol)	log10 K
C=CCCC(=NO)[N+](=O)[O-] → C#CCCC(=NO)[N+](=O)[O-] + [H][H]	reverse of the hydrogenation of the C#C bond to C=C	171	134	-23.4
C#CCCC(NO)[N+](=O)[O-] → C#CCCC(=NO)[N+](=O)[O-] + [H][H]	reverse of the hydrogenation of the C=N bond	97	62	-10.8
C#C + CCCC(=NO)[N+](=O)[O-] → C#CCCC(=NO)[N+](=O)[O-] + C	reverse of the exchange of groups with methane	-24	-24	4.3
C#CCCC(N)=NO + 2 O → C#CCCC(=NO)[N+](=O)[O-] + 3 [H][H]	reverse of the reduction of the nitro group with hydrogen	517	501	-87.9
C#CC(Cl)CC(=NO)[N+](=O)[O-] + Cl → C#CCCC(=NO)[N+](=O)[O-] + ClCl	reverse of the chlorination of a saturated carbon	107	103	-18.1
C#CCC(Cl)C(=NO)[N+](=O)[O-] + Cl → C#CCCC(=NO)[N+](=O)[O-] + ClCl	reverse of the chlorination of a saturated carbon	101	97	-17.1
C#CC + CCC(=NO)[N+](=O)[O-] → C#CCCC(=NO)[N+](=O)[O-] + C	reverse of the exchange of groups with methane	-5	0	-0.0
CC=CC=CN(C)CC(=O)OC → CC#CC=CN(C)CC(=O)OC + [H][H]	reverse of the hydrogenation of the C#C bond to C=C	163	125	-21.8
C#CC + CC=CN(C)CC(=O)OC → CC#CC=CN(C)CC(=O)OC + C	reverse of the exchange of groups with methane	-43	-39	6.8
CC#CC=CN(C)CC(=O)O + CO → CC#CC=CN(C)CC(=O)OC + O	reverse of the hydrolysis of the C(=O)-O bond	-23	-17	2.9
CC#CC=CN(C)CC + COC=O → CC#CC=CN(C)CC(=O)OC + C	reverse of the exchange of groups with methane	-34	-22	3.9
CC#CC(O)CN(C)CC(=O)OC → CC#CC=CN(C)CC(=O)OC + O	reverse of the addition of water to the C=C bond	-1	-47	8.3
CC#CC(Br)CN(C)CC(=O)OC → CC#CC=CN(C)CC(=O)OC + Br	reverse of the addition of hydrogen bromide to the C=C bond	18	-27	4.8
CC#CC1CC=CCC1N(C)CC(=O)OC → CC#CC=CN(C)CC(=O)OC + C=CC=C	reverse of the Diels-Alder reaction with 1,3-butadiene	120	55	-9.7
CC#CCC(O)N(C)CC(=O)OC → CC#CC=CN(C)CC(=O)OC + O	reverse of the addition of water to the C=C bond	21	-25	4.4
C=CCC + CCCC(F)(F)F → C=CCCCCC(F)(F)F + C	reverse of the exchange of groups with methane	-11	-2	0.3
C=CCC(Cl)CCC(F)(F)F + Cl → C=CCCCCC(F)(F)F + ClCl	reverse of the chlorination of a saturated carbon	131	128	-22.4
CCCCCCC(F)(F)F → C=CCCCCC(F)(F)F + [H][H]	reverse of the hydrogenation of the C=C bond	127	91	-16.0
C=C + CCCCCC(F)(F)F → C=CCCCCC(F)(F)F + C	reverse of the exchange of groups with methane	-21	-16	2.8
FC(F)(F)CCCCC(Br)CBr → C=CCCCCC(F)(F)F + BrBr	reverse of the addition of bromine to the C=C bond	125	73	-12.8
C=CC(Cl)CCCC(F)(F)F + Cl → C=CCCCCC(F)(F)F + ClCl	reverse of the chlorination of a saturated carbon	126	121	-21.1
OCCCCCCC(F)(F)F → C=CCCCCC(F)(F)F + O	reverse of the addition of water to the C=C bond	35	-11	1.9
FC(F)(F)CCCCCCBr → C=CCCCCC(F)(F)F + Br	reverse of the addition of hydrogen bromide to the C=C bond	71	25	-4.4
CC(=O)OCNC(=O)O + NCO → CC(=O)OCNC(=O)NCO + O	reverse of the hydrolysis of the C(=O)-N bond	-21	-13	2.3
CC(=O)O + O=C(NCO)NCO → CC(=O)OCNC(=O)NCO + O	reverse of the hydrolysis of the C(=O)-O bond	-10	-6	1.1
CC(=O)OCN + O=C(O)NCO → CC(=O)OCNC(=O)NCO + O	reverse of the hydrolysis of the C(=O)-N bond	-17	-8	1.4
O=C(NCO)NCOC(=O)CCl + Cl → CC(=O)OCNC(=O)NCO + ClCl	reverse of the chlorination of a saturated carbon	95	91	-15.9
CC(=O)OC(Cl)NC(=O)NCO + Cl → CC(=O)OCNC(=O)NCO + ClCl	reverse of the chlorination of a saturated carbon	109	107	-18.8
CC(=O)OCNC(=O)NC=O + [H][H] → CC(=O)OCNC(=O)NCO	reverse of the loss of hydrogen from the alcohol	-38	-1	0.2
CC + O=COCNC(=O)NCO → CC(=O)OCNC(=O)NCO + C	reverse of the exchange of groups with methane	-45	-43	7.5
CCCCCC(=O)OC(C)CS(C)(=O)=O → CC(CS(C)(=O)=O)OC(=O)CC1CCC1 + [H][H]	reverse of the opening of the four-membered ring with hydrogen	138	107	-18.8
CCC(C)CC(=O)OC(C)CS(C)(=O)=O → CC(CS(C)(=O)=O)OC(=O)CC1CCC1 + [H][H]	reverse of the opening of the four-membered ring with hydrogen	145	112	-19.7
CC(CS(C)(=O)=O)OC(=O)CC1CCC1Cl + Cl → CC(CS(C)(=O)=O)OC(=O)CC1CCC1 + ClCl	reverse of the chlorination of a saturated carbon	126	123	-21.5
CC(O)CS(C)(=O)=O + O=C(O)CC1CCC1 → CC(CS(C)(=O)=O)OC(=O)CC1CCC1 + O	reverse of the hydrolysis of the C(=O)-O bond	-9	0	0.1
CC + CS(=O)(=O)CCOC(=O)CC1CCC1 → CC(CS(C)(=O)=O)OC(=O)CC1CCC1 + C	reverse of the exchange of groups with methane	-28	-24	4.2
CC(CS(C)(=O)=O)OC(=O)CC1CC(Cl)C1 + Cl → CC(CS(C)(=O)=O)OC(=O)CC1CCC1 + ClCl	reverse of the chlorination of a saturated carbon	131	126	-22.0
CC(CS(C)(=O)=O)OC=O + CCC1CCC1 → CC(CS(C)(=O)=O)OC(=O)CC1CCC1 + C	reverse of the exchange of groups with methane	-44	-33	5.8
NCOC(=O)CC(N)=O + 2 O → NC(=O)CC(=O)OC[N+](=O)[O-] + 3 [H][H]	reverse of the reduction of the nitro group with hydrogen	468	456	-79.8
NC(=O)CC(=O)OC(Cl)[N+](=O)[O-] + Cl → NC(=O)CC(=O)OC[N+](=O)[O-] + ClCl	reverse of the chlorination of a saturated carbon	87	88	-15.4
CC(=O)OC[N+](=O)[O-] + CC(N)=O → NC(=O)CC(=O)OC[N+](=O)[O-] + C	reverse of the exchange of groups with methane	-6	12	-2.1
NC(=O)CC(=O)O + O=[N+]([O-])CO → NC(=O)CC(=O)OC[N+](=O)[O-] + O	reverse of the hydrolysis of the C(=O)-O bond	2	11	-1.9
NC(=O)C(Cl)C(=O)OC[N+](=O)[O-] + Cl → NC(=O)CC(=O)OC[N+](=O)[O-] + ClCl	reverse of the chlorination of a saturated carbon	90	87	-15.3
N + O=C(O)CC(=O)OC[N+](=O)[O-] → NC(=O)CC(=O)OC[N+](=O)[O-] + O	reverse of the hydrolysis of the C(=O)-N bond	-15	-13	2.3
CCC(=O)OC[N+](=O)[O-] + NC=O → NC(=O)CC(=O)OC[N+](=O)[O-] + C	reverse of the exchange of groups with methane	-29	-17	2.9
Cc1cccc(S(C)(=O)=O)c1 + O=CNCS → CS(=O)(=O)c1cccc(C(=O)NCS)c1 + C	reverse of the exchange of groups with methane	-35	-21	3.6
CS(=O)(=O)c1ccc(Cl)c(C(=O)NCS)c1 + Cl → CS(=O)(=O)c1cccc(C(=O)NCS)c1 + ClCl	reverse of the chlorination of the aromatic ring	107	104	-18.2
CS(=O)(=O)c1cc(Cl)cc(C(=O)NCS)c1 + Cl → CS(=O)(=O)c1cccc(C(=O)NCS)c1 + ClCl	reverse of the chlorination of the aromatic ring	114	112	-19.7
O=C(NCS)c1cccc(S(=O)(=O)CCl)c1 + Cl → CS(=O)(=O)c1cccc(C(=O)NCS)c1 + ClCl	reverse of the chlorination of a saturated carbon	94	91	-15.9
CS(=O)(=O)c1ccc([N+](=O)[O-])c(C(=O)NCS)c1 + O → CS(=O)(=O)c1cccc(C(=O)NCS)c1 + O[N+](=O)[O-]	reverse of the nitration of the aromatic ring with nitric acid	94	89	-15.5
CS(=O)(=O)c1cccc(C(=O)NC(S)Cl)c1 + Cl → CS(=O)(=O)c1cccc(C(=O)NCS)c1 + ClCl	reverse of the chlorination of a saturated carbon	108	106	-18.5
CS(=O)(=O)c1cccc(C(=O)O)c1 + NCS → CS(=O)(=O)c1cccc(C(=O)NCS)c1 + O	reverse of the hydrolysis of the C(=O)-N bond	-23	-15	2.7
CS(=O)(=O)c1cc(C(=O)NCS)ccc1[N+](=O)[O-] + O → CS(=O)(=O)c1cccc(C(=O)NCS)c1 + O[N+](=O)[O-]	reverse of the nitration of the aromatic ring with nitric acid	92	84	-14.8
C=CC(O)C1(Cl)CO1 + Cl → C=CC(O)C1CO1 + ClCl	reverse of the chlorination of a saturated carbon	131	129	-22.5
OC(C1CC=CCC1)C1CO1 → C=CC(O)C1CO1 + C=CC=C	reverse of the Diels-Alder reaction with 1,3-butadiene	169	107	-18.8
C=C + CC(O)C1CO1 → C=CC(O)C1CO1 + C	reverse of the exchange of groups with methane	-14	-10	1.8
CC(O)C(O)C1CO1 → C=CC(O)C1CO1 + O	reverse of the addition of water to the C=C bond	62	13	-2.2
OC(CCCl)C1CO1 → C=CC(O)C1CO1 + Cl	reverse of the addition of hydrogen chloride to the C=C bond	68	24	-4.1
OC(CCBr)C1CO1 → C=CC(O)C1CO1 + Br	reverse of the addition of hydrogen bromide to the C=C bond	78	34	-6.0
CCC(O)C1CO1 → C=CC(O)C1CO1 + [H][H]	reverse of the hydrogenation of the C=C bond	131	95	-16.6
C=CC(O)C(O)CO → C=CC(O)C1CO1 + O	reverse of the opening of the epoxide with water	99	56	-9.7
CC(C)COC(=O)C(O)C(F)(F)F → O=C(OCC1CC1)C(O)C(F)(F)F + [H][H]	reverse of the opening of the three-membered ring with hydrogen	158	126	-22.1
O=C(O)C(O)C(F)(F)F + OCC1CC1 → O=C(OCC1CC1)C(O)C(F)(F)F + O	reverse of the hydrolysis of the C(=O)-O bond	-25	-16	2.9
CC(O)C(F)(F)F + O=COCC1CC1 → O=C(OCC1CC1)C(O)C(F)(F)F + C	reverse of the exchange of groups with methane	-19	-8	1.3
CCCCOC(=O)C(O)C(F)(F)F → O=C(OCC1CC1)C(O)C(F)(F)F + [H][H]	reverse of the opening of the three-membered ring with hydrogen	152	119	-20.8
O=C(OCC1(Cl)CC1)C(O)C(F)(F)F + Cl → O=C(OCC1CC1)C(O)C(F)(F)F + ClCl	reverse of the chlorination of a saturated carbon	118	114	-19.9
O=C(OCC1CC1Cl)C(O)C(F)(F)F + Cl → O=C(OCC1CC1)C(O)C(F)(F)F + ClCl	reverse of the chlorination of a saturated carbon	114	110	-19.3
CC(O)C(=O)OCC1CC1 + FC(F)F → O=C(OCC1CC1)C(O)C(F)(F)F + C	reverse of the exchange of groups with methane	-11	-2	0.4
O=C(OCC1CC1)C(=O)C(F)(F)F + [H][H] → O=C(OCC1CC1)C(O)C(F)(F)F	reverse of the loss of hydrogen from the alcohol	-130	-91	15.9
CO + COCS(=O)(=O)NCC(=O)O → COCS(=O)(=O)NCC(=O)OC + O	reverse of the hydrolysis of the C(=O)-O bond	-30	-24	4.2
CCNS(=O)(=O)COC + COC=O → COCS(=O)(=O)NCC(=O)OC + C	reverse of the exchange of groups with methane	-39	-26	4.5
CNS(=O)(=O)COC + COC(C)=O → COCS(=O)(=O)NCC(=O)OC + C	reverse of the exchange of groups with methane	-17	-1	0.1
COC(=O)CNS(=O)(=O)COCCl + Cl → COCS(=O)(=O)NCC(=O)OC + ClCl	reverse of the chlorination of a saturated carbon	117	115	-20.1
COCS(=O)(=O)NC(Cl)C(=O)OC + Cl → COCS(=O)(=O)NCC(=O)OC + ClCl	reverse of the chlorination of a saturated carbon	104	104	-18.3
N + O=C(O)C1COC(=O)C1CCO → NC(=O)C1COC(=O)C1CCO + O	reverse of the hydrolysis of the C(=O)-N bond	-21	-18	3.2
NC(=O)C1COC(=O)C1CC=O + [H][H] → NC(=O)C1COC(=O)C1CCO	reverse of the loss of hydrogen from the alcohol	-78	-41	7.1
NC(=O)C1COC(=O)C1(Cl)CCO + Cl → NC(=O)C1COC(=O)C1CCO + ClCl	reverse of the chlorination of a saturated carbon	102	97	-17.1
NC(=O)C1COC(=O)C1CC(O)Cl + Cl → NC(=O)C1COC(=O)C1CCO + ClCl	reverse of the chlorination of a saturated carbon	144	139	-24.3
CCC1C(=O)OCC1C(N)=O + CO → NC(=O)C1COC(=O)C1CCO + C	reverse of the exchange of groups with methane	-38	-25	4.4
CC1C(=O)OCC1C(N)=O + CCO → NC(=O)C1COC(=O)C1CCO + C	reverse of the exchange of groups with methane	-26	-12	2.1
C=CC1C(=O)OCC1C(N)=O + O → NC(=O)C1COC(=O)C1CCO	reverse of the loss of water	-54	-4	0.7
COC=O + Cc1cc(=O)c2ccccc2o1 → COC(=O)c1cc(=O)c2ccccc2o1 + C	reverse of the exchange of groups with methane	-7	2	-0.4
COC(=O)c1cc(=O)c2c([N+](=O)[O-])cccc2o1 + O → COC(=O)c1cc(=O)c2ccccc2o1 + O[N+](=O)[O-]	reverse of the nitration of the aromatic ring with nitric acid	87	82	-14.3
CO + O=C(O)c1cc(=O)c2ccccc2o1 → COC(=O)c1cc(=O)c2ccccc2o1 + O	reverse of the hydrolysis of the C(=O)-O bond	-23	-18	3.2
COC(=O)c1oc2ccccc2c(=O)c1Cl + Cl → COC(=O)c1cc(=O)c2ccccc2o1 + ClCl	reverse of the chlorination of the aromatic ring	89	88	-15.4
COC(=O)c1cc(=O)c2ccc([N+](=O)[O-])cc2o1 + O → COC(=O)c1cc(=O)c2ccccc2o1 + O[N+](=O)[O-]	reverse of the nitration of the aromatic ring with nitric acid	117	111	-19.5
O=C(OCCl)c1cc(=O)c2ccccc2o1 + Cl → COC(=O)c1cc(=O)c2ccccc2o1 + ClCl	reverse of the chlorination of a saturated carbon	108	106	-18.6
COC(=O)c1cc(=O)c2cc(Cl)ccc2o1 + Cl → COC(=O)c1cc(=O)c2ccccc2o1 + ClCl	reverse of the chlorination of the aromatic ring	118	115	-20.2